# Isomers, computed (isolated molecules, 298.15 K)

## C16H20N4O (±1.3 kJ/mol)

isomer	enthalpy above the lowest of these (kJ/mol)
CN(c1ccccc1)[C@H](C=O)NC[C@@H]1CCc2[nH]cnc21	0
CN(c1ccccc1)[C@H](C=O)NC[C@H]1CCc2[nH]cnc21	2

## C11H20N4O6S (±1.3 kJ/mol)

isomer	enthalpy above the lowest of these (kJ/mol)
N[C@H]1CC[C@](NC(=O)C2(S(N)(=O)=O)CCCC2)(O/C=N\O)O1	0
N[C@H]1CC[C@@](NC(=O)C2(S(N)(=O)=O)CCCC2)(O/C=N\O)O1	10
N[C@H]1CC[C@@](NC(=O)C2(S(N)(=O)=O)CCCC2)(O/C=N/O)O1	22
N[C@H]1CC[C@](NC(=O)C2(S(N)(=O)=O)CCCC2)(O/C=N/O)O1	27

## C7H13FO (±0.8 kJ/mol)

isomer	enthalpy above the lowest of these (kJ/mol)
CO[C@H]1CCC[C@H](F)C1	0
CO[C@H]1CCC[C@@H](F)C1	2

## C9H10O2 (±2 kJ/mol)

isomer	enthalpy above the lowest of these (kJ/mol)
CC(=O)OCc1ccccc1	0
CC(=O)c1ccc(CO)cc1	40
O=Cc1ccccc1CCO	59
O=CCCOc1ccccc1	98
COCC(=O)c1ccccc1	100
C=C(C#CC)CO/C=C/C=O	340
OCC[C@H]1C=C1c1ccco1	341
CC#C[C@H](C=O)/C=C/[C@H]1CO1	399

## C13H19NO (±1 kJ/mol)

isomer	enthalpy above the lowest of these (kJ/mol)
CN(C)[C@H]1CCC[C@@H](c2ccccc2)O1	0
CN(C)[C@H]1CCC[C@H](c2ccccc2)O1	6

## C12H23N (±1 kJ/mol)

isomer	enthalpy above the lowest of these (kJ/mol)
CC[C@]12CCCC[C@@]1(CC)NCC2	0
CC[C@]12CCCC[C@]1(CC)NCC2	27

## C9H12O2 (±0.9 kJ/mol)

isomer	enthalpy above the lowest of these (kJ/mol)
C=CC/C=C/C(=O)OCC=C	0
C=CC/C=C\C(=O)OCC=C	7

## C11H9N3O3 (±3 kJ/mol)

isomer	enthalpy above the lowest of these (kJ/mol)
O=[N+]([O-])c1ccc(-c2ccnc(CO)n2)cc1	0
O=[N+]([O-])c1ccccc1COc1ccnnc1	157